Conformers of O=C(O)/C=C\[C@@H]1C[C@H]1c1ccncc1 (computed, isolated molecules, atoms numbered as in the SMILES, hydrogens last, ±0.004 eV)

conformer  shape                                                                     relative energy (eV)
1          O1-C2-O3-H15 0°; O1-C2-C4-C5 1°; C4-C5-C6-C7 -148°; C7-C8-C9-C10 35°      0.000
2          O1-C2-O3-H15 0°; O1-C2-C4-C5 -6°; C4-C5-C6-C7 -159°; C7-C8-C9-C10 97°     0.038
3          O1-C2-O3-H15 0°; O1-C2-C4-C5 -178°; C4-C5-C6-C7 -150°; C7-C8-C9-C10 32°   0.065
4          O1-C2-O3-H15 -1°; O1-C2-C4-C5 174°; C4-C5-C6-C7 -153°; C7-C8-C9-C10 114°  0.119